**Geometry, computed (gas phase, Å, at the energy minimum)**

C=C/C=C(\C(=O)C1CC1)[Si](C)(C)C, C11H18OSi:

31
C11H18OSi
H 3.472 1.515 0.615
O 0.772 -1.159 -1.603
H 2.155 1.015 3.391
H 3.448 -1.360 1.765
H 1.968 2.267 0.080
H 0.625 1.708 2.853
C -1.414 -0.280 -3.294
C -2.596 -0.610 0.506
C 2.463 -1.517 1.322
C -0.400 0.804 -3.343
H -1.260 -0.098 2.109
C 1.208 0.787 2.898
H -0.697 1.774 -3.709
C -1.285 -0.267 1.036
H 1.923 -2.233 1.942
H 0.623 0.511 -3.521
H -1.656 1.056 -1.519
C -0.064 -0.407 -1.126
C -0.125 -0.193 0.347
H -2.675 -0.873 -0.541
C -3.693 -0.633 1.275
H -4.659 -0.899 0.873
H 0.674 0.077 3.531
H 2.663 0.925 -0.836
C -0.969 0.381 -2.005
H -3.640 -0.388 2.328
H 2.591 -1.954 0.333
H -2.418 -0.068 -3.629
C 2.496 1.317 0.168
Si 1.532 0.092 1.194
H -1.060 -1.289 -3.439

Rotational constants (GHz): 0.792, 0.542, 0.381

C=C/C=C(/C(=O)C1CC1)c1ccc([N+](=O)[O-])cc1, C14H13NO3:

31
C14H13NO3
O -4.893 1.719 0.664
C -0.266 0.339 -0.284
C 2.337 1.198 -3.664
H 2.668 -0.659 -1.785
C 0.990 -0.378 -0.600
C 0.844 -1.626 1.635
C 1.459 -1.492 0.292
H -0.286 -3.213 2.708
H 0.676 2.255 -0.075
C -2.663 0.305 0.073
C 1.764 -0.073 -1.663
C -1.478 -0.355 -0.219
N -3.866 2.379 0.617
C 1.482 0.932 -2.666
C -0.260 1.716 -0.041
O 2.334 -2.256 -0.074
C -2.618 1.672 0.304
H 2.112 1.941 -4.414
C 0.604 -3.045 2.122
H -1.492 -1.421 -0.403
H 2.713 -2.495 2.406
C -1.436 2.393 0.254
H 3.279 0.672 -3.745
H 0.134 -0.874 1.939
O -3.800 3.584 0.811
H -1.448 3.454 0.447
H 0.877 -3.822 1.425
H 0.545 1.470 -2.605
H 1.586 -1.857 3.709
C 1.708 -2.247 2.711
H -3.607 -0.214 0.121

Rotational constants (GHz): 0.559, 0.257, 0.191

C=C/C=C(\C(=O)C1CC1)c1ccc([N+](=O)[O-])cc1, C14H13NO3:

31
C14H13NO3
H 0.532 1.214 3.561
O 0.956 -2.344 5.010
C -0.100 1.057 -1.414
H 2.702 2.842 -0.486
C 2.119 1.850 -2.381
C -1.675 -0.865 -1.320
O -0.738 1.811 -2.126
O 1.064 -0.216 5.396
C -0.741 -0.101 -0.711
C 1.363 1.231 -1.225
C -3.111 -1.558 -3.153
H -3.489 -1.458 -4.160
H -0.146 1.682 1.217
H -2.097 -1.687 -0.750
C -2.180 -0.723 -2.671
C 0.336 0.413 2.866
C 0.454 -0.903 3.284
H 3.113 1.473 -2.563
C -0.164 -1.708 1.127
C 0.212 -1.972 2.435
H -0.330 -2.530 0.445
N 0.855 -1.175 4.669
H -3.518 -2.354 -2.544
H 1.121 3.424 -1.216
C -0.041 0.660 1.555
H 0.330 -2.981 2.799
C 1.878 2.656 -1.158
C -0.305 -0.393 0.670
H 1.874 0.490 -0.629
H -1.797 0.081 -3.280
H 1.523 2.084 -3.249

Rotational constants (GHz): 0.666, 0.227, 0.181